Electron affinities of radicals (computed, isolated molecules, 298.15 K, machine-learned potential, ±0.6 kcal/mol):

| radical | anion | electron affinity (kcal/mol) |
| --- | --- | --- |
| N#Cc1ccc(C[C](N)C(N)=O)cc1 | N#Cc1ccc(C[C-](N)C(N)=O)cc1 | 35.3 |
| N#Cc1ccc(CC([NH])C(N)=O)cc1 | N#Cc1ccc(CC([NH-])C(N)=O)cc1 | 47.3 |
| N#Cc1ccc(CC(N)C([NH])=O)cc1 | N#Cc1ccc(CC(N)C([NH-])=O)cc1 | 79.9 |
| N#Cc1ccc(CC([NH])C2CO2)cc1 | N#Cc1ccc(CC([NH-])C2CO2)cc1 | 40.2 |